Effects of one substituent, computed (isolated molecules, 298.15 K, ±2 kJ/mol):

**Bond dissociation enthalpy**

substituent,molecule,product,bond dissociation enthalpy (kJ/mol)
fluoro,CC(C)(C)c1cccc(OCF)c1,CC(C)(C)c1c[c]ccc1 + [O]CF,412
bromo,CC(C)(C)c1cccc(OCBr)c1,CC(C)(C)c1c[c]ccc1 + [O]CBr,420
methoxy,COCOc1cccc(C(C)(C)C)c1,COC[O] + CC(C)(C)c1c[c]ccc1,421
dimethylamino,CN(C)COc1cccc(C(C)(C)C)c1,CN(C)C[O] + CC(C)(C)c1c[c]ccc1,423
amino,CC(C)(C)c1cccc(OCN)c1,CC(C)(C)c1c[c]ccc1 + NC[O],423
cyclopropyl,CC(C)(C)c1cccc(OCC2CC2)c1,CC(C)(C)c1c[c]ccc1 + [O]CC1CC1,424
acetyl,CC(=O)COc1cccc(C(C)(C)C)c1,CC(=O)C[O] + CC(C)(C)c1c[c]ccc1,425
H,COc1cccc(C(C)(C)C)c1,C[O] + CC(C)(C)c1c[c]ccc1,425
carboxy,CC(C)(C)c1cccc(OCC(=O)O)c1,CC(C)(C)c1c[c]ccc1 + [O]CC(=O)O,425
nitro,CC(C)(C)c1cccc(OC[N+](=O)[O-])c1,CC(C)(C)c1c[c]ccc1 + [O]C[N+](=O)[O-],425
formyl,CC(C)(C)c1cccc(OCC=O)c1,CC(C)(C)c1c[c]ccc1 + [O]CC=O,425
isopropyl,CC(C)COc1cccc(C(C)(C)C)c1,CC(C)C[O] + CC(C)(C)c1c[c]ccc1,426
trifluoromethyl,CC(C)(C)c1cccc(OCC(F)(F)F)c1,CC(C)(C)c1c[c]ccc1 + [O]CC(F)(F)F,426
vinyl,C=CCOc1cccc(C(C)(C)C)c1,C=CC[O] + CC(C)(C)c1c[c]ccc1,426
methyl,CCOc1cccc(C(C)(C)C)c1,CC[O] + CC(C)(C)c1c[c]ccc1,426
aminomethyl,CC(C)(C)c1cccc(OCCN)c1,CC(C)(C)c1c[c]ccc1 + NCC[O],427
ethynyl,C#CCOc1cccc(C(C)(C)C)c1,C#CC[O] + CC(C)(C)c1c[c]ccc1,427
phenyl,CC(C)(C)c1cccc(OCc2ccccc2)c1,CC(C)(C)c1c[c]ccc1 + [O]Cc1ccccc1,429
methylsulfonyl,CC(C)(C)c1cccc(OCS(C)(=O)=O)c1,CC(C)(C)c1c[c]ccc1 + CS(=O)(=O)C[O],430
acetamido,CC(=O)NCOc1cccc(C(C)(C)C)c1,CC(=O)NC[O] + CC(C)(C)c1c[c]ccc1,431

**Loss of hydrogen from the alcohol**

substituent,molecule,product,reaction enthalpy (kJ/mol)
dimethylamino,CN(C)C(O)CC(F)(F)F,CN(C)C(=O)CC(F)(F)F + [H][H],15
hydroxy,OC(O)CC(F)(F)F,O=C(O)CC(F)(F)F + [H][H],17
methylthio,CSC(O)CC(F)(F)F,CSC(=O)CC(F)(F)F + [H][H],39
ethyl,CCC(O)CC(F)(F)F,CCC(=O)CC(F)(F)F + [H][H],70
aminomethyl,NCC(O)CC(F)(F)F,NCC(=O)CC(F)(F)F + [H][H],79
propargyl,C#CCC(O)CC(F)(F)F,C#CCC(=O)CC(F)(F)F + [H][H],81
H,OCCC(F)(F)F,O=CCC(F)(F)F + [H][H],85
methylsulfonyl,CS(=O)(=O)C(O)CC(F)(F)F,CS(=O)(=O)C(=O)CC(F)(F)F + [H][H],99